Bond dissociation enthalpies (computed, gas phase, 298.15 K, some bonds left out, machine-learned potential, ±0.6 kcal/mol)

OCCC(Cl)CCCc1ccccc1:

bond: radicals formed; bond dissociation enthalpy (kcal/mol)
C-O: [OH] (hydroxyl radical) + [CH2]CC(Cl)CCCc1ccccc1; 94.5
C-C: [CH2]O + [CH2]C(Cl)CCCc1ccccc1; 86.9
C-C: [CH2]CO + Cl[CH]CCCc1ccccc1; 88.7
C-Cl: OCC[CH]CCCc1ccccc1 + [Cl] (chlorine atom); 84.8
C-C: OCC[CH]Cl + [CH2]CCc1ccccc1; 89.2
C-C: [CH2]C(Cl)CCO + [CH2]Cc1ccccc1; 89.9
C-C: [CH2]CC(Cl)CCO + [CH2]c1ccccc1 (benzyl radical); 78.1
C-C: [CH2]CCC(Cl)CCO + [c]1ccccc1 (phenyl radical); 103.1
O-H: [O]CCC(Cl)CCCc1ccccc1 + [H] (hydrogen atom); 104.8
C-H: O[CH]CC(Cl)CCCc1ccccc1 + [H] (hydrogen atom); 95.2
C-H: OC[CH]C(Cl)CCCc1ccccc1 + [H] (hydrogen atom); 98.5
C-H: OCC[C](Cl)CCCc1ccccc1 + [H] (hydrogen atom); 96.5
C-H: OCCC(Cl)[CH]CCc1ccccc1 + [H] (hydrogen atom); 96.0
C-H: OCCC(Cl)C[CH]Cc1ccccc1 + [H] (hydrogen atom); 98.3
C-H: OCCC(Cl)CC[CH]c1ccccc1 + [H] (hydrogen atom); 88.1
C-H: OCCC(Cl)CCCc1[c]cccc1 + [H] (hydrogen atom); 112.4
C-H: OCCC(Cl)CCCc1c[c]ccc1 + [H] (hydrogen atom); 112.5
C-H: OCCC(Cl)CCCc1cc[c]cc1 + [H] (hydrogen atom); 112.9

COCOC(=O)C(N)C(=O)O:

C-O: [CH3] (methyl radical) + NC(C(=O)O)C(=O)OC[O]; 83.7
C-O: C[O] (methoxy radical) + [CH2]OC(=O)C(N)C(=O)O; 90.5
C-O: [CH2]OC + NC(C([O])=O)C(=O)O; 92.3
C-O: COC[O] + NC([C]=O)C(=O)O; 98.0
C-C: COCO[C]=O + N[CH]C(=O)O; 70.9
C-N: COCOC(=O)[CH]C(=O)O + [NH2] (amino radical); 80.0
C-C: COCOC(=O)[CH]N + O=[C]O; 72.2
C-O: COCOC(=O)C(N)[C]=O + [OH] (hydroxyl radical); 110.3
C-H: [CH2]OCOC(=O)C(N)C(=O)O + [H] (hydrogen atom); 98.5
C-H: CO[CH]OC(=O)C(N)C(=O)O + [H] (hydrogen atom); 98.7
C-H: COCOC(=O)[C](N)C(=O)O + [H] (hydrogen atom); 79.2
N-H: COCOC(=O)C([NH])C(=O)O + [H] (hydrogen atom); 103.2

CSC(B(O)OCOC=NO)c1nc(NC(C)=O)c(Cl)s1:

C-S: [CH3] (methyl radical) + CC(=O)Nc1nc(C([S])B(O)OCOC=NO)sc1Cl; 72.8
C-S: C[S] + CC(=O)Nc1nc([CH]B(O)OCOC=NO)sc1Cl; 54.2
C-B: CS[CH]c1nc(NC(C)=O)c(Cl)s1 + O[B]OCOC=NO; 89.7
B-O: CSC([B]OCOC=NO)c1nc(NC(C)=O)c(Cl)s1 + [OH] (hydroxyl radical); 153.9
B-O: CSC([B]O)c1nc(NC(C)=O)c(Cl)s1 + [O]COC=NO; 135.3
C-O: CSC(B([O])O)c1nc(NC(C)=O)c(Cl)s1 + [CH2]OC=NO; 95.1
C-O: [CH2]OB(O)C(SC)c1nc(NC(C)=O)c(Cl)s1 + [O]C=NO; 61.4
C-O: CSC(B(O)OC[O])c1nc(NC(C)=O)c(Cl)s1 + [CH]=NO; 94.4
N-O: CSC(B(O)OCOC=[N])c1nc(NC(C)=O)c(Cl)s1 + [OH] (hydroxyl radical); 64.0
C-C: CS[CH]B(O)OCOC=NO + CC(=O)Nc1n[c]sc1Cl; 92.9
C-N: CSC(B(O)OCOC=NO)c1n[c]c(Cl)s1 + CC([NH])=O; 113.7
C-N: CSC(B(O)OCOC=NO)c1nc([NH])c(Cl)s1 + C[C]=O (acetyl radical); 79.3
C-C: CSC(B(O)OCOC=NO)c1nc(N[C]=O)c(Cl)s1 + [CH3] (methyl radical); 89.3
C-Cl: CSC(B(O)OCOC=NO)c1nc(NC(C)=O)[c]s1 + [Cl] (chlorine atom); 99.3
C-H: [CH2]SC(B(O)OCOC=NO)c1nc(NC(C)=O)c(Cl)s1 + [H] (hydrogen atom); 96.9
C-H: CS[C](B(O)OCOC=NO)c1nc(NC(C)=O)c(Cl)s1 + [H] (hydrogen atom); 77.0
O-H: CSC(B([O])OCOC=NO)c1nc(NC(C)=O)c(Cl)s1 + [H] (hydrogen atom); 117.9
C-H: CSC(B(O)O[CH]OC=NO)c1nc(NC(C)=O)c(Cl)s1 + [H] (hydrogen atom); 99.8
C-H: CSC(B(O)OCO[C]=NO)c1nc(NC(C)=O)c(Cl)s1 + [H] (hydrogen atom); 108.9
O-H: CSC(B(O)OCOC=N[O])c1nc(NC(C)=O)c(Cl)s1 + [H] (hydrogen atom); 87.4
N-H: CSC(B(O)OCOC=NO)c1nc([N]C(C)=O)c(Cl)s1 + [H] (hydrogen atom); 92.4
C-H: [CH2]C(=O)Nc1nc(C(SC)B(O)OCOC=NO)sc1Cl + [H] (hydrogen atom); 98.1